Conformers of C[C@@H](F)[C@@H]1CN(/C(=N\O)N(C)C)[C@@H](Cl)N1, calculated (isolated molecules, atoms numbered as in the SMILES, hydrogens last, ±0.1 kcal/mol)

{"conformer": "1", "shape": "C1-C2-C4-C5 179°; C5-N6-C7-N8 22°; C7-N8-O9-H23 177°; N6-C7-N10-C11 58°", "relative_energy_kcal_per_mol": 0.00}
{"conformer": "2", "shape": "C1-C2-C4-C5 64°; C5-N6-C7-N8 21°; C7-N8-O9-H23 176°; N6-C7-N10-C11 -168°", "relative_energy_kcal_per_mol": 0.44}
{"conformer": "3", "shape": "C1-C2-C4-C5 179°; C5-N6-C7-N8 -42°; C7-N8-O9-H23 -177°; N6-C7-N10-C11 -61°", "relative_energy_kcal_per_mol": 1.61}
{"conformer": "4", "shape": "C1-C2-C4-C5 56°; C5-N6-C7-N8 -152°; C7-N8-O9-H23 179°; N6-C7-N10-C11 66°", "relative_energy_kcal_per_mol": 1.88}
{"conformer": "5", "shape": "C1-C2-C4-C5 -58°; C5-N6-C7-N8 35°; C7-N8-O9-H23 175°; N6-C7-N10-C11 61°", "relative_energy_kcal_per_mol": 3.58}